## Calculated isomers (gas phase, 298.15 K, ±1.1 kJ/mol)

### C13H14N2

isomer	ΔH relative to the lowest isomer listed (kJ/mol)
N#Cc1ccc([C@H]2N[C@@H]2C2CCC2)cc1	0
N#Cc1ccc([C@H]2N[C@H]2C2CCC2)cc1	0

### C14H16O4

isomer	ΔH relative to the lowest isomer listed (kJ/mol)
C=C[C@H](OC(=O)Cc1ccc(OC)cc1)[C@@H]1CO1	0
C=C[C@H](OC(=O)Cc1ccc(OC)cc1)[C@H]1CO1	0

### C12H17N7O5

isomer	ΔH relative to the lowest isomer listed (kJ/mol)
C=Cn1ccc(N(N[C@H](O)c2coc([C@H](CO)NO)n2)C(N)=O)n1	0
C=Cn1ccc(N(N[C@H](O)c2coc([C@@H](CO)NO)n2)C(N)=O)n1	14

### C13H15ClO2

isomer	ΔH relative to the lowest isomer listed (kJ/mol)
O=C(O)C[C@H]1CC[C@H](c2ccc(Cl)cc2)C1	0
O=C(O)C[C@H]1CC[C@@H](c2ccc(Cl)cc2)C1	0